Computed geometry and vibrations (gas phase, Å, at the energy minimum)

C=Cc1coc(Br)n1, C5H4BrNO

12
C=Cc1coc(Br)n1
C 1.2826 0.5550 0.7870
C -2.2606 0.2192 -0.3338
H -3.2425 0.6420 -0.1872
H 1.5362 1.3074 1.5085
O 2.3095 -0.2338 0.3305
C -1.2050 0.6932 0.3323
H -2.1496 -0.5975 -1.0320
H -1.3169 1.5117 1.0316
N 0.4361 -0.8957 -0.6881
C 0.1379 0.1647 0.1770
Br 2.7732 -2.3052 -1.3858
C 1.6992 -1.0611 -0.5400

Vibrational wavenumbers, cm⁻¹: 117, 139, 155, 299, 311, 365, 492, 587, 668, 687, 733, 782, 949, 951, 990, 1009, 1044, 1122, 1162, 1272, 1324, 1342, 1442, 1557, 1596, 1701, 3162, 3179, 3261, 3302
Zero-point energy: 51.0 kcal/mol
Entropy at 298.15 K (vibrations below 60 cm^-1 counted as 60): 361.7 J/(mol K)
Rotational constants (GHz): 4.219, 0.696, 0.598

CO[C@H]1CCN(CO)C(=O)C1, C7H13NO3

24
CO[C@H]1CCN(CO)C(=O)C1
C 0.9582 0.6409 -0.7607
H -0.7739 1.6052 -1.4730
H 0.2127 -1.5973 1.0682
H -0.0853 1.2322 2.1630
H -1.1563 -0.1505 2.4216
C -2.7614 -0.2818 -1.0782
H 3.0027 -1.3504 0.8394
H -2.3559 0.2083 -1.9657
C -0.4916 0.3290 1.7046
C 0.6291 -0.6282 1.3493
H -3.1337 -1.2619 -1.3604
C -0.3166 1.4138 -0.5056
H 1.2782 -0.7751 2.2121
H 3.4023 -0.1568 -0.4225
H -0.0323 2.3831 -0.0895
N 1.4543 -0.1197 0.2555
H -3.5881 0.3189 -0.6873
C -1.2626 0.7146 0.4587
O -1.7776 -0.4868 -0.0874
O 2.4364 -1.8768 -1.0163
H 2.2474 -1.4162 -1.8411
O 1.5527 0.7388 -1.8280
H -2.0941 1.3824 0.7124
C 2.6557 -0.8656 -0.0689

Vibrational wavenumbers, cm⁻¹: 42, 75, 80, 122, 157, 214, 228, 306, 346, 356, 408, 435, 503, 524, 546, 599, 660, 724, 753, 866, 912, 916, 972, 987, 1024, 1081, 1085, 1121, 1134, 1152, 1179, 1187, 1204, 1220, 1268, 1278, 1309, 1342, 1370, 1388, 1394, 1404, 1411, 1442, 1463, 1479, 1487, 1489, 1507, 1509, 1518, 1535, 1711, 3000, 3005, 3045, 3053, 3059, 3069, 3074, 3091, 3114, 3130, 3139, 3145, 3785
Zero-point energy: 130.3 kcal/mol
Entropy at 298.15 K (vibrations below 60 cm^-1 counted as 60): 432.1 J/(mol K)
Rotational constants (GHz): 1.719, 0.815, 0.743

C1C[C@H]2N[C@H]3SCC[C@H]3[C@H]2CS1, C9H15NS2

27
C1C[C@H]2N[C@H]3SCC[C@H]3[C@H]2CS1
H -2.3802 2.4495 0.4769
C -0.8357 1.2141 -0.3442
H -0.7057 -1.6548 -1.8461
C -2.2667 0.6427 1.6103
H 2.8295 -0.5860 -1.5618
C 0.6188 0.7441 -0.1314
C -1.6006 1.7846 0.8483
S -2.8412 -0.5201 0.3413
H -0.9508 2.3721 1.4998
H 1.3190 1.5672 -0.2801
S 2.5225 -0.5991 1.3682
H -2.1006 0.1626 -1.8025
H 1.4488 -2.4911 0.3851
C 0.8739 0.1250 1.2379
H -1.5830 0.1502 2.2968
N -0.5051 -1.0359 -1.0731
C 2.2649 -1.8368 0.0792
H 0.8006 0.8750 2.0244
H 1.8298 -1.9584 -2.0207
C 1.9677 -1.1837 -1.2599
H 0.7361 0.2701 -2.2104
C 0.7388 -0.2861 -1.2597
H 0.1531 -0.6657 1.4422
H -3.1345 0.9808 2.1724
H 3.1785 -2.4264 0.0266
C -1.5638 -0.0504 -0.8760
H -0.8141 1.9563 -1.1436

Vibrational wavenumbers, cm⁻¹: 17, 128, 161, 177, 245, 272, 292, 349, 366, 393, 412, 470, 552, 568, 639, 697, 703, 712, 737, 780, 810, 835, 854, 882, 893, 941, 960, 967, 986, 992, 1034, 1070, 1082, 1091, 1119, 1125, 1163, 1164, 1209, 1215, 1219, 1243, 1262, 1290, 1297, 1308, 1319, 1322, 1343, 1365, 1376, 1384, 1402, 1406, 1445, 1463, 1471, 1480, 1488, 1508, 2928, 3019, 3032, 3045, 3056, 3058, 3060, 3072, 3077, 3080, 3093, 3118, 3120, 3132, 3548
Zero-point energy: 147.1 kcal/mol
Entropy at 298.15 K (vibrations below 60 cm^-1 counted as 60): 419.7 J/(mol K)
Rotational constants (GHz): 1.359, 0.537, 0.477

C1C[C@H]2N[C@H]3SCC[C@H]3[C@@H]2CS1, C9H15NS2

27
C1C[C@H]2N[C@H]3SCC[C@H]3[C@@H]2CS1
C 0.3245 0.6018 -1.0725
H 2.4801 2.2825 -1.3359
H -3.3605 -0.9099 2.0143
H -0.7309 -2.1749 1.1285
H -0.7333 -0.9988 -1.7454
H -1.1169 0.8038 1.5452
H -3.0701 -2.5996 1.5765
C 1.5504 0.7968 1.1279
H 0.1186 1.6763 -0.9707
C -0.9127 -0.0431 0.8851
S -3.0654 -1.1987 -0.3633
C -1.7916 0.0881 -0.4013
C -2.7643 -1.5728 1.3880
H 1.3339 0.8157 -2.9541
H 1.6952 0.3844 2.1265
H -1.0132 -1.3273 2.6503
C 1.5429 0.4380 -1.9515
N -0.9075 -0.0123 -1.5688
C 2.7118 1.2158 -1.3511
S 3.1703 0.6892 0.3211
H 1.2534 1.8429 1.2329
H 3.6164 1.0824 -1.9423
H -2.2685 1.0672 -0.4373
H 0.8904 -1.0001 0.2078
C 0.5188 0.0225 0.3323
C -1.2748 -1.3498 1.5913
H 1.8031 -0.6201 -2.0334

Vibrational wavenumbers, cm⁻¹: 41, 104, 148, 194, 211, 270, 283, 299, 366, 414, 439, 466, 481, 561, 616, 660, 680, 708, 749, 773, 808, 839, 886, 886, 928, 941, 980, 1000, 1011, 1047, 1054, 1060, 1091, 1114, 1126, 1139, 1152, 1181, 1189, 1209, 1224, 1239, 1263, 1280, 1288, 1306, 1317, 1322, 1332, 1354, 1366, 1369, 1397, 1415, 1453, 1472, 1477, 1485, 1490, 1496, 2978, 3016, 3033, 3034, 3040, 3042, 3043, 3059, 3067, 3086, 3094, 3098, 3110, 3124, 3462
Zero-point energy: 146.9 kcal/mol
Entropy at 298.15 K (vibrations below 60 cm^-1 counted as 60): 424.8 J/(mol K)
Rotational constants (GHz): 1.745, 0.429, 0.364

C=CCC[SiH2]c1ccc(Cl)cc1, C10H13ClSi

25
C=CCC[SiH2]c1ccc(Cl)cc1
H -3.7870 -1.5738 0.6073
H 0.4939 3.2168 -0.6604
H -0.6612 1.7050 -2.2073
Si 0.4487 -0.4323 -1.8063
H -0.0623 1.8066 0.2258
H 1.5848 1.1327 1.8515
H 1.0282 1.8027 -2.6458
C 0.6432 2.1410 -0.5378
H -0.1056 -0.9783 -3.0649
C -2.0605 -1.9298 1.8240
C 2.3539 1.3902 1.1342
C -1.9481 -1.1203 -0.4247
H -0.1938 -2.2178 2.8334
C 0.0666 -1.4825 0.8221
C -2.7088 -1.5423 0.6587
Cl -2.9982 -2.4512 3.1825
H 3.3821 1.2322 1.4265
C 0.3452 1.4398 -1.8720
C -0.5495 -1.0779 -0.3674
C -0.6762 -1.9075 1.9182
C 2.0401 1.8914 -0.0599
H 1.8428 -0.8953 -1.6514
H 2.8372 2.1358 -0.7558
H -2.4616 -0.8232 -1.3311
H 1.1460 -1.4622 0.9003

Vibrational wavenumbers, cm⁻¹: 15, 39, 53, 92, 120, 125, 178, 232, 296, 310, 314, 362, 403, 428, 489, 527, 552, 622, 638, 668, 701, 720, 755, 800, 830, 851, 860, 922, 933, 940, 959, 970, 989, 1021, 1036, 1041, 1063, 1110, 1119, 1143, 1192, 1207, 1225, 1285, 1308, 1322, 1331, 1353, 1411, 1447, 1461, 1495, 1521, 1599, 1628, 1692, 2232, 2247, 3019, 3025, 3064, 3075, 3134, 3143, 3164, 3176, 3208, 3210, 3233
Zero-point energy: 123.8 kcal/mol
Entropy at 298.15 K (vibrations below 60 cm^-1 counted as 60): 478.1 J/(mol K)
Rotational constants (GHz): 1.310, 0.352, 0.312

N[C@]1(/C=N/O)C[C@H](C(=O)c2nccnn2)CN1, C9H12N6O2

29
N[C@]1(/C=N/O)C[C@H](C(=O)c2nccnn2)CN1
C -3.5250 -3.0021 1.2990
H 2.3840 -0.3122 -0.5595
N 0.7519 1.3286 -2.7428
H 4.9976 2.4110 0.0846
H -0.8097 1.6980 -0.9082
H 0.4963 2.2710 -3.0116
C -0.9144 -0.9652 -0.1745
H 2.2917 3.1616 -1.6086
N -2.1692 -2.1378 3.0517
N -1.4251 -1.5480 2.1148
H 0.9857 1.3705 1.3703
C 2.3322 2.1654 -1.1736
C 1.3565 -0.1794 -0.8848
C 0.1363 1.0541 0.7645
C -3.2060 -2.8595 2.6520
C 0.3994 -0.4024 0.2864
H -0.7687 1.1710 1.3569
O -1.3423 -0.7987 -1.2969
C -1.7739 -1.6920 0.8399
N -2.8091 -2.4022 0.3679
H 0.8115 -1.0093 1.0879
H -3.7866 -3.3316 3.4312
O 4.2947 2.8184 -0.4254
N 3.3362 1.7942 -0.4911
H 1.1611 -0.8564 -1.7127
H -0.0482 0.7259 -2.8966
C 1.1246 1.2821 -1.3479
H -4.3652 -3.6042 0.9785
N 0.0834 1.8491 -0.4515

Vibrational wavenumbers, cm⁻¹: 26, 27, 43, 78, 122, 134, 152, 161, 204, 270, 284, 312, 353, 360, 387, 393, 400, 409, 440, 494, 512, 559, 606, 636, 675, 725, 772, 788, 809, 830, 854, 867, 886, 908, 943, 952, 973, 995, 1010, 1017, 1027, 1050, 1078, 1081, 1099, 1109, 1133, 1152, 1181, 1211, 1231, 1272, 1309, 1312, 1327, 1343, 1380, 1382, 1406, 1431, 1451, 1486, 1488, 1505, 1575, 1590, 1658, 1709, 1751, 3062, 3094, 3122, 3123, 3126, 3152, 3182, 3209, 3486, 3498, 3578, 3846
Zero-point energy: 142.3 kcal/mol
Entropy at 298.15 K (vibrations below 60 cm^-1 counted as 60): 516.7 J/(mol K)
Rotational constants (GHz): 1.315, 0.224, 0.204